**Enthalpies of isomers (computed, gas phase, 298.15 K)**

C6H5N3S (±0.009 eV):

isomer: ΔH relative to the lowest isomer listed (eV)
- [N-]=[N+]=N/C=C\c1cccs1: 0.000
- [N-]=[N+]=N/C=C/c1cccs1: 0.031

C11H8BrF3O2 (±0.03 eV):

- O=C(Br)CCC(=O)c1ccc(C(F)(F)F)cc1: 0.000
- O=C1OC[C@@H](c2ccc(C(F)(F)F)cc2)[C@@H]1Br: 0.032
- O=C(/C=C(\O)c1ccc(C(F)(F)F)cc1)CBr: 0.239
- O=C(/C=C(\O)Br)Cc1ccc(C(F)(F)F)cc1: 0.388
- O=C(CBr)C(=O)Cc1ccc(C(F)(F)F)cc1: 0.556
- O=C(/C=C\[C@@H](O)Br)c1ccc(C(F)(F)F)cc1: 0.835

C7H13N3O3S (±0.01 eV):

- CO[C@@H]1C[C@@H]2N[C@]2(NC(=O)O)S[C@H]1N: 0.000
- CO[C@@H]1C[C@@H]2N[C@]2(NC(=O)O)S[C@@H]1N: 0.181
- CO[C@@H]1C[C@@H]2N[C@@]2(NC(=O)O)S[C@@H]1N: 1.489
- CO[C@@H]1C[C@@H]2N[C@@]2(NC(=O)O)S[C@H]1N: 1.660

C15H18 (±0.03 eV):

- C=C(C)/C=C(\c1ccc(C)cc1)C1CC1: 0.000
- C1=C(C2CCC2)C[C@@H]1Cc1ccccc1: 0.430
- C(=C\c1cccc(C2CC2)c1)/CC1CC1: 0.440

C12H23NS (±0.03 eV):

- CC(C)(C)[C@@H]1CCC[C@@H]2CNCS[C@@H]21: 0.000
- C1CCC(NC[C@@H]2CCCSC2)CC1: 0.236
- CC[C@@H]1S[C@@H]2CC[C@@H](CN)CCC[C@@H]12: 0.654
- CN1CC[C@@H]2CCCSCC[C@H]2CC1: 0.920

C7H11NO3S (±0.01 eV):

- C[S@@](=O)CC(=O)O/N=C\C1CC1: 0.000
- C[S@@](=O)CC(=O)O/N=C/C1CC1: 0.045

C8H16Si (±0.008 eV):

- [SiH3][C@@H]1CC[C@H]1C1CCC1: 0.000
- [SiH3][C@@H]1CC[C@@H]1C1CCC1: 0.026

C10H10ClNO3 (±0.011 eV):

- O=C(O)C/C(Cc1ccc(Cl)cc1)=N/O: 0.000
- O=C(O)C/C(Cc1ccc(Cl)cc1)=N\O: 0.017